**Enthalpies of homolysis (calculated, isolated molecules, 298.15 K, machine-learned potential, ±0.02 eV)**

CC(C)(C)C(C)(C)CC#N

bond,radicals formed,enthalpy of homolysis (eV)
C-C,[CH2]C(C)(C)C(C)(C)C + [C]#N,5.280
C-H,[CH2]C(C)(CC#N)C(C)(C)C + [H],4.422
C-H,[CH2]C(C)(C)C(C)(C)CC#N + [H],4.399
C-H,CC(C)(C)C(C)(C)[CH]C#N + [H],4.013
C-C,C[C](CC#N)C(C)(C)C + [CH3],3.701
C-C,[CH3] + C[C](C)C(C)(C)CC#N,3.641
C-C,C[C](C)C + C[C](C)CC#N,3.469
C-C,C[C](C)C(C)(C)C + [CH2]C#N,3.433

CS(=O)(=O)c1cccc(C=CC#N)c1

bond,radicals formed,enthalpy of homolysis (eV)
C-C,[CH]=Cc1cccc(S(C)(=O)=O)c1 + [C]#N,5.713
C-C,CS(=O)(=O)c1c[c]ccc1 + [CH]=CC#N,5.177
C-H,CS(=O)(=O)c1[c]ccc(C=CC#N)c1 + [H],4.989
C-H,CS(=O)(=O)c1c[c]cc(C=CC#N)c1 + [H],4.918
C-H,CS(=O)(=O)c1cc[c]c(C=CC#N)c1 + [H],4.888
C-H,CS(=O)(=O)c1[c]c(C=CC#N)ccc1 + [H],4.886
C-H,CS(=O)(=O)c1cccc([C]=CC#N)c1 + [H],4.629
C-H,CS(=O)(=O)c1cccc(C=[C]C#N)c1 + [H],4.620
C-H,[CH2]S(=O)(=O)c1cccc(C=CC#N)c1 + [H],4.528
C-S,C[S](=O)=O + N#CC=Cc1c[c]ccc1,3.570
C-S,[CH3] + N#CC=Cc1cccc([S](=O)=O)c1,3.133